## Bonds broken and formed (computed, isolated molecules, 298.15 K, bond dissociation enthalpies in kJ/mol, from a machine-learned potential, ±1.8 kJ/mol)

CC(Br)CCl + Cl -> CC(Cl)Br + CCl: ΔH 47.9 kJ/mol
  broken: C-C in CC(Br)CCl 367.1, Cl-H in Cl 431.1
  formed: C-Cl in CC(Cl)Br 335.5, C-H in CCl 414.8

CC(Br)CF + OO -> CC(Br)C(O)F + O: ΔH -305.8 kJ/mol
  broken: C-H in CC(Br)CF 409.0, O-O in OO 209.5
  formed: C-O in CC(Br)C(O)F 427.9, H-O in O 496.4

CC(Br)c1ccco1 + Br -> BrBr + CCc1ccco1: ΔH 48.6 kJ/mol
  broken: Br-C in CC(Br)c1ccco1 231.1, Br-H in Br 364.7
  formed: Br-Br in BrBr 192.5, C-H in CCc1ccco1 354.7